## Isomers (calculated, isolated molecules, 298.15 K)

### C16H27N3O2Si (±0.3 kcal/mol)

{"isomer": "C=C[C@H]([C@@H](N[C@H]1CCCCO1)C(C)=O)[Si](C)(C)c1c[nH]cn1", "enthalpy_above_the_lowest_of_these_kcal_per_mol": 3.7}
{"isomer": "C=C[C@H]([C@H](N[C@@H]1CCCCO1)C(C)=O)[Si](C)(C)c1c[nH]cn1", "enthalpy_above_the_lowest_of_these_kcal_per_mol": 2.4}
{"isomer": "C=C[C@H]([C@H](N[C@H]1CCCCO1)C(C)=O)[Si](C)(C)c1c[nH]cn1", "enthalpy_above_the_lowest_of_these_kcal_per_mol": 2.0}
{"isomer": "C=C[C@H]([C@@H](N[C@@H]1CCCCO1)C(C)=O)[Si](C)(C)c1c[nH]cn1", "enthalpy_above_the_lowest_of_these_kcal_per_mol": 0.0}

### C6H11BrS (±0.18 kcal/mol)

{"isomer": "S[C@H]1CCC[C@H](Br)C1", "enthalpy_above_the_lowest_of_these_kcal_per_mol": 0.0}
{"isomer": "S[C@H]1CCC[C@@H](Br)C1", "enthalpy_above_the_lowest_of_these_kcal_per_mol": 0.0}

### C8H17N3 (±0.2 kcal/mol)

{"isomer": "C1CN[C@H]2NCCC[C@H]2NC1", "enthalpy_above_the_lowest_of_these_kcal_per_mol": 3.8}
{"isomer": "C1CN[C@H]2NCCC[C@@H]2NC1", "enthalpy_above_the_lowest_of_these_kcal_per_mol": 0.0}

### C16H23N3O2S (±0.3 kcal/mol)

{"isomer": "CSc1cccc(CN[C@@H]2[C@H](OCC#N)CCCN[C@H]2O)c1", "enthalpy_above_the_lowest_of_these_kcal_per_mol": 2.4}
{"isomer": "CSc1cccc(CN[C@H]2[C@H](O)NCCC[C@@H]2OCC#N)c1", "enthalpy_above_the_lowest_of_these_kcal_per_mol": 0.5}
{"isomer": "CSc1cccc(CN[C@H]2[C@@H](O)NCCC[C@H]2OCC#N)c1", "enthalpy_above_the_lowest_of_these_kcal_per_mol": 0.3}
{"isomer": "CSc1cccc(CN[C@H]2[C@H](OCC#N)CCCN[C@H]2O)c1", "enthalpy_above_the_lowest_of_these_kcal_per_mol": 0.0}

### C6H8N2O (±0.19 kcal/mol)

{"isomer": "N#C/C(CC1CC1)=N/O", "enthalpy_above_the_lowest_of_these_kcal_per_mol": 0.4}
{"isomer": "N#C/C(CC1CC1)=N\\O", "enthalpy_above_the_lowest_of_these_kcal_per_mol": 0.0}

### C9H13NO2S2 (±0.2 kcal/mol)

{"isomer": "CO/C(Cc1cccs1)=N\\C[S@](C)=O", "enthalpy_above_the_lowest_of_these_kcal_per_mol": 4.9}
{"isomer": "CO/C(Cc1cccs1)=N/C[S@](C)=O", "enthalpy_above_the_lowest_of_these_kcal_per_mol": 0.0}

### C6H9NO2 (±0.4 kcal/mol)

{"isomer": "C#CCC[C@H](N=O)OC", "enthalpy_above_the_lowest_of_these_kcal_per_mol": 64.4}
{"isomer": "CC#CC[C@H](N=O)OC", "enthalpy_above_the_lowest_of_these_kcal_per_mol": 62.5}
{"isomer": "C=CC[C@H](CC=O)N=O", "enthalpy_above_the_lowest_of_these_kcal_per_mol": 35.4}
{"isomer": "C=C(C)[C@H](CC=O)N=O", "enthalpy_above_the_lowest_of_these_kcal_per_mol": 32.1}
{"isomer": "C=C[C@H](CC(C)=O)N=O", "enthalpy_above_the_lowest_of_these_kcal_per_mol": 27.5}
{"isomer": "CC#CCN(C=O)CO", "enthalpy_above_the_lowest_of_these_kcal_per_mol": 0.0}

### C3H8S3 (±0.3 kcal/mol)

{"isomer": "CSCSCS", "enthalpy_above_the_lowest_of_these_kcal_per_mol": 7.1}
{"isomer": "CSCSSC", "enthalpy_above_the_lowest_of_these_kcal_per_mol": 1.5}
{"isomer": "CCSSCS", "enthalpy_above_the_lowest_of_these_kcal_per_mol": 0.0}